Calculated reaction thermochemistry (isolated molecules, 298.15 K, machine-learned potential, ±2 kJ/mol)

reaction: reaction enthalpy (kJ/mol); ΔG (kJ/mol); log10 K
CC(N)CC[N+](=O)[O-] + 3 hydrogen, [H][H] → CC(N)CCN + 2 water, O: -423.4; -409.3; 71.7
CC(N)CC[N+](=O)[O-] + chlorine, ClCl → CC(N)C(Cl)C[N+](=O)[O-] + hydrogen chloride, Cl: -120.2; -118.2; 20.7
CC(N)CC[N+](=O)[O-] + methane, C → CCC(C)N + nitromethane, C[N+](=O)[O-]: 26.3; 13.7; -2.4
CC(N)CC[N+](=O)[O-] + methane, C → CCC[N+](=O)[O-] + ethylamine, CCN: 28.8; 17.4; -3.0
CC(N)CC[N+](=O)[O-] + chlorine, ClCl → NC(CCl)CC[N+](=O)[O-] + hydrogen chloride, Cl: -115.4; -113.1; 19.8